**Calculated bond dissociation enthalpies (gas phase, 298.15 K, machine-learned potential, ±0.02 eV)**

**C(#CCCc1ccccc1)CCc1ccccc1**

bond	radicals formed	bond dissociation enthalpy (eV)
C-C	[CH2]C#CCCc1ccccc1 + [CH2]c1ccccc1	2.979
C-H	C(#CCCc1ccccc1)[CH]Cc1ccccc1 + [H]	3.863
C-H	C(#CCCc1ccccc1)C[CH]c1ccccc1 + [H]	3.916
C-C	[CH2]CC#CCCc1ccccc1 + [c]1ccccc1	4.584
C-H	C(#CCCc1ccccc1)CCc1[c]cccc1 + [H]	4.873
C-H	C(#CCCc1ccccc1)CCc1c[c]ccc1 + [H]	4.878
C-H	C(#CCCc1ccccc1)CCc1cc[c]cc1 + [H]	4.902
C-C	[C]#CCCc1ccccc1 + [CH2]Cc1ccccc1	5.523

**C=CCC#CCC**

bond	radicals formed	bond dissociation enthalpy (eV)
C-H	C=C[CH]C#CCC + [H]	3.400
C-C	[CH2]C#CCC=C + [CH3]	3.405
C-H	C=CCC#C[CH]C + [H]	3.836
C-C	[CH]=C + [CH2]C#CCC	3.854
C-H	[CH2]CC#CCC=C + [H]	4.437
C-H	C=[C]CC#CCC + [H]	4.727
C-C	[CH2]C=C + [C]#CCC	4.746
C-H	[CH]=CCC#CCC + [H]	4.860
C-C	[C]#CCC=C + [CH2]C	5.381

**C=CCC#CCC(=O)OC**

bond	radicals formed	bond dissociation enthalpy (eV)
C-H	C=C[CH]C#CCC(=O)OC + [H]	3.421
C-C	[CH2]C#CCC=C + CO[C]=O	3.505
C-H	C=CCC#C[CH]C(=O)OC + [H]	3.667
C-O	C=CCC#CCC([O])=O + [CH3]	3.806
C-C	[CH]=C + [CH2]C#CCC(=O)OC	3.905
C-H	[CH2]OC(=O)CC#CCC=C + [H]	4.321
C-O	C=CCC#CC[C]=O + C[O]	4.345
C-H	C=[C]CC#CCC(=O)OC + [H]	4.730
C-C	[CH2]C=C + [C]#CCC(=O)OC	4.827
C-H	[CH]=CCC#CCC(=O)OC + [H]	4.883
C-C	[C]#CCC=C + [CH2]C(=O)OC	5.176

**C=CCC#CCC(C)=O**

bond	radicals formed	bond dissociation enthalpy (eV)
C-C	[CH2]C#CCC=C + C[C]=O	3.099
C-H	C=C[CH]C#CCC(C)=O + [H]	3.410
C-H	C=CCC#C[CH]C(C)=O + [H]	3.592
C-C	C=CCC#CC[C]=O + [CH3]	3.694
C-C	[CH]=C + [CH2]C#CCC(C)=O	3.864
C-H	[CH2]C(=O)CC#CCC=C + [H]	4.161
C-H	C=[C]CC#CCC(C)=O + [H]	4.730
C-C	[CH2]C=C + [C]#CCC(C)=O	4.788
C-H	[CH]=CCC#CCC(C)=O + [H]	4.851
C-C	[C]#CCC=C + [CH2]C(C)=O	5.124

**C=CCC#CCC(C)C**

bond	radicals formed	bond dissociation enthalpy (eV)
C-C	[CH2]C#CCC=C + C[CH]C	3.359
C-H	C=C[CH]C#CCC(C)C + [H]	3.400
C-C	[CH]=C + [CH2]C#CCC(C)C	3.858
C-H	C=CCC#C[CH]C(C)C + [H]	3.881
C-C	C=CCC#CC[CH]C + [CH3]	3.904
C-H	C=CCC#CC[C](C)C + [H]	4.246
C-H	[CH2]C(C)CC#CCC=C + [H]	4.418
C-H	C=[C]CC#CCC(C)C + [H]	4.726
C-C	[CH2]C=C + [C]#CCC(C)C	4.755
C-H	[CH]=CCC#CCC(C)C + [H]	4.856
C-C	[C]#CCC=C + [CH2]C(C)C	5.442

**C=CCC#CCCC**

bond	radicals formed	bond dissociation enthalpy (eV)
C-C	[CH2]C#CCC=C + [CH2]C	3.382
C-H	C=C[CH]C#CCCC + [H]	3.398
C-C	[CH]=C + [CH2]C#CCCC	3.857
C-H	C=CCC#C[CH]CC + [H]	3.869
C-C	[CH2]CC#CCC=C + [CH3]	3.934
C-H	C=CCC#CC[CH]C + [H]	4.336
C-H	[CH2]CCC#CCC=C + [H]	4.400
C-H	C=[C]CC#CCCC + [H]	4.726
C-C	[CH2]C=C + [C]#CCCC	4.750
C-H	[CH]=CCC#CCCC + [H]	4.856
C-C	[C]#CCC=C + [CH2]CC	5.415

**C=CCC#CCSC**

bond	radicals formed	bond dissociation enthalpy (eV)
C-S	[CH2]C#CCC=C + C[S]	2.658
C-S	C=CCC#CC[S] + [CH3]	3.264
C-H	C=C[CH]C#CCSC + [H]	3.409
C-H	C=CCC#C[CH]SC + [H]	3.651
C-C	[CH]=C + [CH2]C#CCSC	3.868
C-H	[CH2]SCC#CCC=C + [H]	4.095
C-H	C=[C]CC#CCSC + [H]	4.731
C-C	[CH2]C=C + [C]#CCSC	4.783
C-H	[CH]=CCC#CCSC + [H]	4.855
C-C	[C]#CCC=C + [CH2]SC	5.053

**CC#CCC(F)(F)F**

bond	radicals formed	bond dissociation enthalpy (eV)
C-C	[CH2]C#CC + F[C](F)F	3.813
C-H	CC#C[CH]C(F)(F)F + [H]	3.960
C-H	[CH2]C#CCC(F)(F)F + [H]	3.976
C-C	[C]#CC + [CH2]C(F)(F)F	5.443
C-C	[CH3] + [C]#CCC(F)(F)F	5.507
C-F	CC#CC[C](F)F + [F]	5.544